Computed conformers (isolated molecules, atoms numbered as in the SMILES, hydrogens last, machine-learned potential, ±0.4 kJ/mol):

Cc1nc([C@@H](O)C2CCCCC2)c2[nH]cnc2c1C(F)F:

conformer: shape | ΔE (kJ/mol)
1: N3-C4-C5-O6 169°; C4-C5-O6-H26 -177°; C4-C5-C7-C8 174°; C17-C18-C19-F20 115°; C5 on C7 equatorial; hydrogen bond N14-H···O6 2.19 Å | 0.0
2: N3-C4-C5-O6 152°; C4-C5-O6-H26 -75°; C4-C5-C7-C8 -61°; C17-C18-C19-F20 115°; C5 on C7 equatorial | 4.0
3: N3-C4-C5-O6 -10°; C4-C5-O6-H26 8°; C4-C5-C7-C8 176°; C17-C18-C19-F20 116°; C5 on C7 equatorial; hydrogen bond O6-H···N3 1.95 Å | 4.4
4: N3-C4-C5-O6 -25°; C4-C5-O6-H26 20°; C4-C5-C7-C8 -57°; C17-C18-C19-F20 116°; C5 on C7 equatorial; hydrogen bond O6-H···N3 2.00 Å | 6.9

Cc1nc([C@@H](O)CCC[C@@H]2CCC[C@@H]3CCS[C@@H]3C2)no1:

1: N3-C4-C5-O6 34°; C4-C5-O6-H26 -39°; C4-C5-C7-C8 -65°; C5-C7-C8-C9 -176°; C7-C8-C9-C10 -58°; hydrogen bond O6-H···N3 2.28 Å | 0.0
2: N3-C4-C5-O6 -176°; C4-C5-O6-H26 -22°; C4-C5-C7-C8 -59°; C5-C7-C8-C9 -178°; C7-C8-C9-C10 -173°; hydrogen bond O6-H···N20 2.20 Å | 0.9
3: N3-C4-C5-O6 -47°; C4-C5-O6-H26 47°; C4-C5-C7-C8 -178°; C5-C7-C8-C9 -60°; C7-C8-C9-C10 -172° | 1.6
4: N3-C4-C5-O6 -177°; C4-C5-O6-H26 -27°; C4-C5-C7-C8 -179°; C5-C7-C8-C9 -63°; C7-C8-C9-C10 -177° | 5.9
5: N3-C4-C5-O6 161°; C4-C5-O6-H26 27°; C4-C5-C7-C8 68°; C5-C7-C8-C9 179°; C7-C8-C9-C10 -173°; hydrogen bond O6-H···N20 2.18 Å | 6.4

Cc1nc([C@@H](O)CCC[C@@H]2CCC[C@H]3CCS[C@H]3C2)no1:

1: N3-C4-C5-O6 38°; C4-C5-O6-H26 -41°; C4-C5-C7-C8 176°; C5-C7-C8-C9 -177°; C7-C8-C9-C10 70° | 0.0
2: N3-C4-C5-O6 -172°; C4-C5-O6-H26 -20°; C4-C5-C7-C8 -53°; C5-C7-C8-C9 -174°; C7-C8-C9-C10 -166°; hydrogen bond O6-H···N20 2.17 Å | 1.1
3: N3-C4-C5-O6 151°; C4-C5-O6-H26 46°; C4-C5-C7-C8 58°; C5-C7-C8-C9 66°; C7-C8-C9-C10 -176° | 4.3
4: N3-C4-C5-O6 -31°; C4-C5-O6-H26 34°; C4-C5-C7-C8 -54°; C5-C7-C8-C9 93°; C7-C8-C9-C10 -176°; hydrogen bond O6-H···N3 2.23 Å | 6.2
5: N3-C4-C5-O6 150°; C4-C5-O6-H26 43°; C4-C5-C7-C8 62°; C5-C7-C8-C9 178°; C7-C8-C9-C10 -177° | 7.6